A distorted molecule: calculated positions (Å), relaxed positions (Å), forces (meV/Å, ±9) and work on the way back, half of force times distance (meV); atoms in the order of the SMILES, hydrogens last

COc1ccc([C@@H](N)Cc2ccco2)cc1

C1: at (-2.982, -1.617, -4.502); relaxed (-2.905, -1.559, -4.490); force (913, 5112, 2127); work (196)
O2: at (-3.234, -1.525, -3.086); relaxed (-3.245, -1.461, -3.122); force (-1173, -1078, -2294); work (13)
C3: at (-2.337, -0.886, -2.286); relaxed (-2.317, -0.906, -2.296); force (-2803, -2871, -5507); work (28)
C4: at (-1.152, -0.504, -2.657); relaxed (-1.076, -0.435, -2.708); force (9957, 3180, -3995); work (590)
C5: at (-0.132, 0.066, -1.820); relaxed (-0.209, 0.120, -1.765); force (-13016, -4417, 5705); work (539)
C6: at (-0.574, 0.211, -0.342); relaxed (-0.555, 0.214, -0.426); force (1675, -472, -4934); work (222)
C7: at (0.435, 0.686, 0.586); relaxed (0.415, 0.771, 0.585); force (-1312, 8414, -2563); work (372)
N8: at (-0.313, 1.657, 1.506); relaxed (-0.285, 1.634, 1.535); force (-568, -4795, -1107); work (31)
C9: at (0.941, -0.300, 1.351); relaxed (1.082, -0.367, 1.373); force (7031, -7523, 1226); work (761)
C10: at (2.064, -0.054, 2.302); relaxed (2.109, 0.125, 2.323); force (2512, 5015, 3142); work (538)
C11: at (2.121, 0.366, 3.684); relaxed (2.132, 0.300, 3.670); force (2362, -1161, -2700); work (70)
C12: at (3.445, 0.892, 4.046); relaxed (3.406, 0.878, 3.986); force (-406, -209, -4267); work (137)
C13: at (4.138, 1.014, 2.786); relaxed (4.056, 1.011, 2.806); force (-9639, -3732, 4259); work (443)
O14: at (3.248, 0.591, 1.804); relaxed (3.284, 0.560, 1.779); force (252, -1485, -590); work (35)
C15: at (-1.799, -0.179, 0.031); relaxed (-1.810, -0.262, -0.030); force (-3950, -2486, -1881); work (182)
C16: at (-2.761, -0.855, -1.118); relaxed (-2.681, -0.816, -0.951); force (-448, 3176, 13317); work (1156)
H17: at (-2.621, -0.554, -4.793); relaxed (-2.735, -0.573, -4.926); force (-1505, -1154, -252); work (114)
H18: at (-3.789, -1.985, -5.040); relaxed (-3.754, -2.028, -4.977); force (-1387, -523, -525); work (-30)
H19: at (-2.089, -2.051, -4.674); relaxed (-2.016, -2.177, -4.634); force (2596, -2654, -560); work (251)
H20: at (-0.684, -0.565, -3.777); relaxed (-0.773, -0.485, -3.743); force (-1849, -123, 2574); work (121)
H21: at (0.669, 0.409, -2.091); relaxed (0.755, 0.489, -2.092); force (8603, 3374, -3140); work (506)
H22: at (1.301, 1.338, 0.057); relaxed (1.206, 1.297, 0.036); force (-1756, -1761, 779); work (111)
H23: at (0.328, 1.890, 2.144); relaxed (0.367, 1.993, 2.220); force (2698, 1565, 3240); work (256)
H24: at (-0.652, 2.424, 1.067); relaxed (-0.690, 2.426, 1.053); force (-1066, 2632, -1865); work (36)
H25: at (1.631, -1.191, 0.482); relaxed (1.535, -1.066, 0.668); force (-2407, 2237, 2290); work (468)
H26: at (0.263, -0.857, 1.930); relaxed (0.310, -0.897, 1.931); force (-1263, -860, 217); work (-12)
H27: at (1.389, 0.136, 4.358); relaxed (1.337, 0.046, 4.349); force (-1703, -490, 1689); work (59)
H28: at (3.737, 1.240, 5.000); relaxed (3.782, 1.151, 4.954); force (341, 87, 616); work (-10)
H29: at (4.893, 1.437, 2.401); relaxed (5.026, 1.382, 2.535); force (5826, 2941, -2268); work (155)
H30: at (-2.179, -0.149, 1.102); relaxed (-2.099, -0.180, 1.009); force (582, 62, -1678); work (100)
H31: at (-3.745, -1.139, -0.685); relaxed (-3.654, -1.182, -0.653); force (908, 5, -1048); work (24)

Sum of the work: 7465 meV. Energy above the relaxed shape: 7769 meV